Proton affinities of C=CCCCCCNC(C)=O, calculated (isolated molecules, 298.15 K, ±2 kJ/mol):

| ion formed | atom | proton affinity (kJ/mol) |
| --- | --- | --- |
| C=CCCCCCNC(C)=[OH+] | O | 922.7 |